Calculated reaction enthalpies from bond strengths (isolated molecules, 298.15 K, bond dissociation enthalpies in kJ/mol, ±2 kJ/mol)

CCCC(N)CC(C)C + Br (hydrogen bromide) -> CBr (bromomethane) + CCCC(N)CCC
Broken: C-C in CCCC(N)CC(C)C 365, Br-H in Br (hydrogen bromide) 365
Formed: C-Br in CBr (bromomethane) 294, C-H in CCCC(N)CCC 409
ΔH = 730 - 703 = 27 kJ/mol

CCCC(N)CC(F)(F)F + [H][H] (hydrogen) -> NCCC(F)(F)F + CCC (propane)
Broken: C-C in CCCC(N)CC(F)(F)F 340, H-H in [H][H] (hydrogen) 435
Formed: C-H in NCCC(F)(F)F 382, C-H in CCC (propane) 424
ΔH = 775 - 806 = -31 kJ/mol

CCCC(N)CCc1ccccc1 + S (hydrogen sulfide) -> NC(CS)CCc1ccccc1 + CC (ethane)
Broken: C-C in CCCC(N)CCc1ccccc1 370, S-H in S (hydrogen sulfide) 380
Formed: C-S in NC(CS)CCc1ccccc1 319, C-H in CC (ethane) 423
ΔH = 750 - 742 = 8 kJ/mol

CCCC(N)CN(C)C + C (methane) -> CN(C)C (trimethylamine) + CCCC(C)N
Broken: N-C in CCCC(N)CN(C)C 338, C-H in C (methane) 438
Formed: N-C in CN(C)C (trimethylamine) 330, C-H in CCCC(C)N 428
ΔH = 776 - 758 = 18 kJ/mol